Calculated positions (Å), relaxed molecules. Atoms in the order of the SMILES, hydrogens last

Positions:
O1 -0.565 -1.320 -1.752
C2 0.382 -0.416 -1.203
C3 0.157 -0.379 0.290
C4 1.025 0.670 0.991
O5 0.151 1.762 1.244
O6 -1.051 1.073 1.691
C7 -1.247 0.128 0.646
H8 -0.469 -1.328 -2.705
H9 1.403 -0.742 -1.422
H10 0.245 0.591 -1.611
H11 0.333 -1.370 0.703
H12 1.823 1.065 0.364
H13 1.435 0.295 1.930
H14 -1.716 0.609 -0.214
H15 -1.904 -0.638 1.049

Bonds of each atom but hydrogen, with their lengths:
O1: C2 1.420, H8 0.958
C2: O1 1.420, C3 1.510, H9 1.094, H10 1.095
C3: C2 1.510, C4 1.531, C7 1.535, H11 1.088
C4: C3 1.531, O5 1.421, H12 1.089, H13 1.091
O5: C4 1.421, O6 1.456
O6: O5 1.456, C7 1.422
C7: C3 1.535, O6 1.422, H14 1.091, H15 1.087

SMILES: OCC1COOC1

Positions:
C1 0.027 1.147 3.787
C2 0.340 0.294 2.994
C3 0.755 -0.739 2.109
N4 0.272 -0.767 0.923
O5 0.809 -1.862 0.237
C6 0.431 -1.912 -1.085
O7 0.843 -2.819 -1.741
C8 -0.484 -0.823 -1.573
C9 0.188 0.542 -1.545
C10 -0.735 1.724 -1.478
O11 1.390 0.645 -1.598
H12 -0.256 1.906 4.473
H13 1.468 -1.484 2.442
H14 -1.400 -0.800 -0.986
H15 -0.733 -1.063 -2.606
H16 -0.173 2.644 -1.602
H17 -1.509 1.645 -2.242
H18 -1.232 1.721 -0.507

Bonds of each atom but hydrogen, with their lengths:
C1: C2 1.206, H12 1.061
C2: C1 1.206, C3 1.422
C3: C2 1.422, N4 1.281, H13 1.084
N4: C3 1.281, O5 1.399
O5: N4 1.399, C6 1.376
C6: O5 1.376, O7 1.193, C8 1.504
O7: C6 1.193
C8: C6 1.504, C9 1.522, H14 1.088, H15 1.089
C9: C8 1.522, C10 1.501, O11 1.208
C10: C9 1.501, H16 1.085, H17 1.090, H18 1.091
O11: C9 1.208

Double bonds: C3=N4, C6=O7, C9=O11
Triple bond: C1#C2

SMILES: C#C/C=N/OC(=O)CC(C)=O